## Bonds broken and formed (calculated, isolated molecules, 298.15 K, bond dissociation enthalpies in kcal/mol, ±0.5 kcal/mol)

C#CC=CCC + CCl (chloromethane) → CC#CC=CCC + Cl (hydrogen chloride): ΔH -11.7 kcal/mol
  broken: C-H in C#CC=CCC 129.8, C-Cl in CCl (chloromethane) 83.6
  formed: C-C in CC#CC=CCC 122.1, H-Cl in Cl (hydrogen chloride) 103.0

CN(C)CC(Br)CO + C (methane) → CC(Br)CN(C)C + CO (methanol): ΔH 8.4 kcal/mol
  broken: C-C in CN(C)CC(Br)CO 89.5, C-H in C (methane) 104.7
  formed: C-C in CC(Br)CN(C)C 89.8, C-H in CO (methanol) 96.0

FCCCCC(F)(F)F + [H][H] (hydrogen) → CCCCC(F)(F)F + F (hydrogen fluoride): ΔH -20.9 kcal/mol
  broken: C-F in FCCCCC(F)(F)F 112.8, H-H in [H][H] (hydrogen) 104.1
  formed: C-H in CCCCC(F)(F)F 101.5, F-H in F (hydrogen fluoride) 136.3